# Electron affinities of radicals, calculated (isolated molecules, 298.15 K, from a machine-learned potential, ±0.4 kcal/mol)

radical,anion,electron affinity (kcal/mol)
CSCC([NH])CC1CC1,CSCC([NH-])CC1CC1,27.3
[NH]CCC(Cl)C(F)F,[NH-]CCC(Cl)C(F)F,30.6
[NH]CC(O)CN,[NH-]CC(O)CN,32.3
C[C](CS)C(N)=O,C[C-](CS)C(N)=O,37.6
N[CH]C(=O)C=O,N[CH-]C(=O)C=O,37.7
Cc1ccc([NH])nc1,Cc1ccc([NH-])nc1,43.4
[CH2]C(=O)NN=CC=C,C=CC=NNC([CH2-])=O,43.7
[NH]CC(=O)C=O,[NH-]CC(=O)C=O,45.0
NCC([O])CN,NCC([O-])CN,55.1
C=CCC(O)[S],C=CCC(O)[S-],59.3
CC(C[S])C(N)=O,CC(C[S-])C(N)=O,61.3
C=CC=N[N]C(C)=O,C=CC=N[N-]C(C)=O,61.6
CC(CS)C([NH])=O,CC(CS)C([NH-])=O,70.1